Calculated acidities (gas phase, 298.15 K, machine-learned potential, ±0.5 kcal/mol):

c1cnc2n[nH]nc2c1

{"ion_formed": "c1cnc2n[n-]nc2c1", "atom": "N", "deprotonation_enthalpy_kcal_per_mol": 331.3}

c1cnc2nc[nH]c2c1

{"ion_formed": "c1cnc2nc[n-]c2c1", "atom": "N", "deprotonation_enthalpy_kcal_per_mol": 335.5}

c1cnc2nn[nH]c2c1

{"ion_formed": "c1cnc2nn[n-]c2c1", "atom": "N", "deprotonation_enthalpy_kcal_per_mol": 330.6}